# Enthalpies of isomers, computed (gas phase, 298.15 K)

## C11H11FOS (±0.2 kcal/mol)

| isomer | ΔH relative to the lowest isomer listed (kcal/mol) |
| --- | --- |
| CS/C=C/C(=O)Cc1ccc(F)cc1 | 0.0 |
| CS/C=C\C(=O)Cc1ccc(F)cc1 | 2.9 |

## C5H8ClNO (±0.4 kcal/mol)

| isomer | ΔH relative to the lowest isomer listed (kcal/mol) |
| --- | --- |
| O=C[C@@H]1CC[C@H](Cl)N1 | 0.0 |
| O=C1CCCCN1Cl | 9.5 |
| NC/C=C/C(=O)CCl | 13.0 |
| C=CCC/C(Cl)=N/O | 42.9 |

## C8H11N3O3S2 (±0.7 kcal/mol)

| isomer | ΔH relative to the lowest isomer listed (kcal/mol) |
| --- | --- |
| O=C(O)CN(CS)c1ncc(CO)c(S)n1 | 0.0 |
| CN(c1ncns1)S(=O)(=O)C1(C=O)CCC1 | 44.0 |

## C14H24ClNO4S2 (±0.3 kcal/mol)

| isomer | ΔH relative to the lowest isomer listed (kcal/mol) |
| --- | --- |
| CS[C@@H]1CS[C@@](C(N)=O)([C@@H](C(C)C)[C@H](CCO)C(=O)O)[C@@H]1Cl | 0.0 |
| CS[C@@H]1CS[C@@](C(N)=O)([C@H](C(C)C)[C@H](CCO)C(=O)O)[C@H]1Cl | 1.1 |
| CS[C@@H]1CS[C@@](C(N)=O)([C@@H](C(C)C)[C@@H](CCO)C(=O)O)[C@H]1Cl | 1.2 |
| CS[C@@H]1CS[C@@](C(N)=O)([C@@H](C(C)C)[C@H](CCO)C(=O)O)[C@H]1Cl | 4.5 |